**Conformers of NN[C@H]1CCS[C@H](OCc2cnns2)C1 (calculated, gas phase, atoms numbered as in the SMILES, hydrogens last, ±0.004 eV)**

conformer	shape	energy above the lowest (eV)
1	H16-N1-N2-C3 -149°; N1-N2-C3-C4 175°; S6-C7-O8-C9 67°; C7-O8-C9-C10 179°; O8-C9-C10-C11 -6°; N2 on C3 equatorial; O8 on C7 axial	0.000
2	H16-N1-N2-C3 -85°; N1-N2-C3-C4 169°; S6-C7-O8-C9 70°; C7-O8-C9-C10 172°; O8-C9-C10-C11 -6°; N2 on C3 axial; O8 on C7 equatorial	0.090
3	H16-N1-N2-C3 29°; N1-N2-C3-C4 77°; S6-C7-O8-C9 60°; C7-O8-C9-C10 63°; O8-C9-C10-C11 63°	0.111
4	H16-N1-N2-C3 -92°; N1-N2-C3-C4 59°; S6-C7-O8-C9 69°; C7-O8-C9-C10 64°; O8-C9-C10-C11 -127°; N2 on C3 axial; O8 on C7 equatorial	0.118
5	H16-N1-N2-C3 85°; N1-N2-C3-C4 65°; S6-C7-O8-C9 74°; C7-O8-C9-C10 -177°; O8-C9-C10-C11 7°; N2 on C3 axial; O8 on C7 equatorial	0.188